Vibrations (computed, gas phase, harmonic)

**C=C[C@H]1[C@H](C(N)=O)N(B(O)O)[C@@]1(/C=C/n1nccc1C)NC, C13H20BN5O3**

Harmonic vibrations (cm^-1): 16, 28, 34, 42, 57, 60, 77, 86, 89, 113, 115, 155, 158, 160, 191, 206, 229, 243, 259, 278, 298, 301, 328, 337, 357, 369, 382, 443, 455, 494, 510, 533, 534, 574, 584, 608, 642, 645, 649, 664, 673, 728, 754, 769, 792, 815, 842, 863, 895, 910, 926, 936, 941, 972, 983, 994, 1003, 1017, 1028, 1032, 1051, 1054, 1067, 1075, 1101, 1123, 1135, 1143, 1165, 1176, 1188, 1215, 1235, 1248, 1281, 1311, 1329, 1332, 1334, 1360, 1376, 1389, 1393, 1411, 1423, 1440, 1458, 1460, 1488, 1490, 1494, 1499, 1505, 1520, 1528, 1602, 1621, 1686, 1725, 1760, 2984, 3043, 3068, 3084, 3091, 3107, 3136, 3144, 3148, 3156, 3188, 3221, 3239, 3249, 3270, 3507, 3580, 3723, 3873, 3882
Zero-point energy: 897.6 kJ/mol
Entropy at 298.15 K (vibrations below 60 cm^-1 counted as 60): 672.5 J/(mol K)
Rotational constants (GHz): 0.400, 0.192, 0.177

**C=C[C@H]1[C@H](C(N)=O)N(B(O)O)[C@@]1(/C=C\n1nccc1C)NC, C13H20BN5O3**

Harmonic vibrations (cm^-1): 27, 32, 41, 59, 66, 75, 81, 89, 100, 114, 138, 144, 157, 172, 200, 211, 230, 259, 270, 282, 286, 302, 319, 336, 352, 368, 377, 405, 438, 473, 491, 512, 553, 562, 609, 625, 639, 648, 652, 658, 666, 678, 690, 741, 768, 778, 791, 847, 887, 911, 935, 938, 944, 956, 964, 990, 1003, 1004, 1016, 1039, 1053, 1058, 1071, 1074, 1098, 1120, 1136, 1158, 1163, 1175, 1212, 1220, 1230, 1248, 1263, 1284, 1309, 1324, 1339, 1346, 1355, 1363, 1406, 1409, 1421, 1451, 1460, 1465, 1489, 1495, 1501, 1505, 1520, 1526, 1537, 1598, 1645, 1695, 1718, 1750, 3016, 3038, 3043, 3095, 3107, 3125, 3127, 3141, 3145, 3156, 3164, 3189, 3237, 3245, 3266, 3566, 3577, 3716, 3899, 3906
Zero-point energy: 896.3 kJ/mol
Entropy at 298.15 K (vibrations below 60 cm^-1 counted as 60): 666.6 J/(mol K)
Rotational constants (GHz): 0.426, 0.239, 0.208

**C#C[C@H](C#N)CC#N, C6H4N2**

Harmonic vibrations (cm^-1): 70, 111, 130, 186, 216, 330, 368, 438, 506, 565, 567, 675, 683, 828, 942, 970, 1055, 1077, 1221, 1294, 1346, 1370, 1479, 2194, 2303, 2306, 3065, 3081, 3135, 3462
Zero-point energy: 215.2 kJ/mol
Entropy at 298.15 K (vibrations below 60 cm^-1 counted as 60): 373.3 J/(mol K)
Rotational constants (GHz): 3.222, 1.466, 1.050